Conformers (calculated, gas phase, atoms numbered as in the SMILES, hydrogens last, ±0.1 kcal/mol)

**CC(=O)C/C=C(\Cc1ccccc1)C1CC1**

conformer: shape | relative energy (kcal/mol)
1: C1-C2-C4-C5 74°; C2-C4-C5-C6 87°; C5-C6-C7-C8 -124°; C6-C7-C8-C9 -98°; C5-C6-C14-C15 -99° | 0.00
2: C1-C2-C4-C5 57°; C2-C4-C5-C6 98°; C5-C6-C7-C8 -113°; C6-C7-C8-C9 79°; C5-C6-C14-C15 22° | 0.22
3: C1-C2-C4-C5 -176°; C2-C4-C5-C6 118°; C5-C6-C7-C8 -91°; C6-C7-C8-C9 -153°; C5-C6-C14-C15 26° | 0.46
4: C1-C2-C4-C5 81°; C2-C4-C5-C6 -107°; C5-C6-C7-C8 -110°; C6-C7-C8-C9 -113°; C5-C6-C14-C15 23° | 0.73
5: C1-C2-C4-C5 -75°; C2-C4-C5-C6 131°; C5-C6-C7-C8 -115°; C6-C7-C8-C9 73°; C5-C6-C14-C15 24° | 1.02

**OCCc1ccc([SiH3])o1**

1: H10-O1-C2-C3 56°; O1-C2-C3-C4 -63°; C2-C3-C4-C5 102° | 0.00
2: H10-O1-C2-C3 -178°; O1-C2-C3-C4 180°; C2-C3-C4-C5 109° | 1.24
3: H10-O1-C2-C3 71°; O1-C2-C3-C4 179°; C2-C3-C4-C5 -106° | 1.38
4: H10-O1-C2-C3 170°; O1-C2-C3-C4 -66°; C2-C3-C4-C5 115° | 1.50
5: H10-O1-C2-C3 -61°; O1-C2-C3-C4 -63°; C2-C3-C4-C5 13° | 1.81

**CCOc1ccc2c(Cl)cc(N)cc2c1**

1: C1-C2-O3-C4 180°; C2-O3-C4-C5 -180°; C10-C11-N12-H24 -30° | 0.00
2: C1-C2-O3-C4 80°; C2-O3-C4-C5 -180°; C10-C11-N12-H24 30° | 1.24
3: C1-C2-O3-C4 -179°; C2-O3-C4-C5 -1°; C10-C11-N12-H24 -30° | 1.48
4: C1-C2-O3-C4 76°; C2-O3-C4-C5 7°; C10-C11-N12-H24 -161° | 2.50